**Electron affinities of radicals (computed, gas phase, 298.15 K, from a machine-learned potential, ±2 kJ/mol)**

radical                           anion                              electron affinity (kJ/mol)
[CH2]C(=O)c1cccc(C=CCC(C)(C)C)c1  [CH2-]C(=O)c1cccc(C=CCC(C)(C)C)c1  205.0
C[Si](C)(C)C=Cc1cccc([S])c1       C[Si](C)(C)C=Cc1cccc([S-])c1       240.0